# Isomers (calculated, gas phase, 298.15 K, ±0.9 kJ/mol)

## C7H10O4S

isomer                                   ΔH relative to the lowest isomer listed (kJ/mol)
C[S@@](=O)[C@@H](O)/C=C\C(=O)[C@H]1CO1   3.8
C[S@@](=O)[C@@H](O)/C=C\C(=O)[C@@H]1CO1  5.1
C[S@@](=O)[C@@H](O)/C=C/C(=O)[C@@H]1CO1  0.0
C[S@@](=O)[C@H](O)/C=C/C(=O)[C@@H]1CO1   3.5

## C7H12N2O4

isomer                    ΔH relative to the lowest isomer listed (kJ/mol)
CO/C(CC(N)=O)=N\COC(C)=O  8.3
CO/C(CC(N)=O)=N/COC(C)=O  0.0